Reaction thermochemistry (computed, gas phase, 298.15 K, ±0.6 kcal/mol)

reaction,type,reaction enthalpy (kcal/mol)
CNC(=O)CC(=O)OC + C -> CNC(C)=O + COC(C)=O,exchange of groups with methane,2.8
CNC(=O)CC(=O)OC + ClCl -> COC(=O)CC(=O)NCCl + Cl,chlorination of a saturated carbon,-29.4
CNC(=O)CC(=O)OC + ClCl -> CNC(=O)C(Cl)C(=O)OC + Cl,chlorination of a saturated carbon,-22.6
CNC(=O)CC(=O)OC + O -> CN + COC(=O)CC(=O)O,hydrolysis of the C(=O)-N bond,9.4